Computed enthalpies of homolysis of CC(C)CC=NCC=O (gas phase, 298.15 K, from a machine-learned potential, ±2 kJ/mol)

bond: radicals formed | enthalpy of homolysis (kJ/mol)
C-H: [CH2]C(C)CC=NCC=O + hydrogen atom ([H]) | 427
C-H: CC(C)C[C]=NCC=O + hydrogen atom ([H]) | 407
C-H: C[C](C)CC=NCC=O + hydrogen atom ([H]) | 407
C-C: [CH2]C(C)C + [CH]=NCC=O | 383
C-H: CC(C)CC=NC[C]=O + hydrogen atom ([H]) | 377
C-C: methyl radical ([CH3]) + C[CH]CC=NCC=O | 371
C-H: CC(C)[CH]C=NCC=O + hydrogen atom ([H]) | 367
C-H: CC(C)CC=N[CH]C=O + hydrogen atom ([H]) | 341
C-C: isopropyl radical (C[CH]C) + [CH2]C=NCC=O | 322
C-C: [CH2]N=CCC(C)C + formyl radical ([CH]=O) | 299
C-N: CC(C)CC=[N] + [CH2]C=O | 279